Electron affinities of radicals (computed, isolated molecules, 298.15 K, machine-learned potential, ±2 kJ/mol):

| radical | anion | electron affinity (kJ/mol) |
| --- | --- | --- |
| [C]#CC=CC(=O)Cc1ccc(Cl)cc1 | [C-]#CC=CC(=O)Cc1ccc(Cl)cc1 | 382 |
| C#CC=CC(=O)[CH]c1ccc(Cl)cc1 | C#CC=CC(=O)[CH-]c1ccc(Cl)cc1 | 262 |
| [C]#CC=CC(=O)Cc1ccc(OC)cc1 | [C-]#CC=CC(=O)Cc1ccc(OC)cc1 | 363 |
| C#CC=CC(=O)[CH]c1ccc(OC)cc1 | C#CC=CC(=O)[CH-]c1ccc(OC)cc1 | 231 |
| [C]#CC=CC(C)=O | [C-]#CC=CC(C)=O | 355 |
| C#CC=CC([CH2])=O | C#CC=CC([CH2-])=O | 226 |